# Interaction energies of CSC (dimethyl sulfide) and C1CO1 (ethylene oxide), S···C (computed, gas phase, molecules kept rigid in the shapes that they have in contact, zero with the same shapes far apart, ±0.1 kcal/mol)

| distance (Å) | energy (kcal/mol) |
| --- | --- |
| 3.31 | -2.1 |
| 3.51 | -4.1 |
| 3.71 | -4.6 |
| 3.91 | -4.3 |
| 4.11 | -3.8 |
| 4.41 | -2.9 |
| 4.71 | -2.2 |
| 5.21 | -1.3 |
| 5.71 | -0.8 |
| 6.71 | -0.4 |
| 7.71 | -0.2 |
| 9.71 | -0.1 |